**Conformers, computed (gas phase, atoms numbered as in the SMILES, hydrogens last, machine-learned potential, ±0.4 kJ/mol)**

C#CCC/C(=N\CC(F)F)OC:

conformer: shape | energy above the lowest (kJ/mol)
- 1: C2-C3-C4-C5 -65°; C3-C4-C5-N6 107°; C5-N6-C7-C8 101°; N6-C7-C8-F9 -70°; C4-C5-O11-C12 178° | 0.0
- 2: C2-C3-C4-C5 177°; C3-C4-C5-N6 91°; C5-N6-C7-C8 -119°; N6-C7-C8-F9 70°; C4-C5-O11-C12 177° | 0.8
- 3: C2-C3-C4-C5 -63°; C3-C4-C5-N6 109°; C5-N6-C7-C8 170°; N6-C7-C8-F9 -69°; C4-C5-O11-C12 178° | 1.5
- 4: C2-C3-C4-C5 178°; C3-C4-C5-N6 -165°; C5-N6-C7-C8 -166°; N6-C7-C8-F9 -173°; C4-C5-O11-C12 178° | 5.1

C#CCC/C(=N\CC=O)OC:

- 1: C2-C3-C4-C5 179°; C3-C4-C5-N6 -120°; C5-N6-C7-C8 72°; N6-C7-C8-O9 -14°; C4-C5-O10-C11 -179° | 0.0
- 2: C2-C3-C4-C5 65°; C3-C4-C5-N6 -100°; C5-N6-C7-C8 122°; N6-C7-C8-O9 -170°; C4-C5-O10-C11 -176° | 0.2
- 3: C2-C3-C4-C5 -65°; C3-C4-C5-N6 110°; C5-N6-C7-C8 74°; N6-C7-C8-O9 -16°; C4-C5-O10-C11 179° | 0.3
- 4: C2-C3-C4-C5 -178°; C3-C4-C5-N6 132°; C5-N6-C7-C8 71°; N6-C7-C8-O9 -14°; C4-C5-O10-C11 -178° | 3.7
- 5: C2-C3-C4-C5 179°; C3-C4-C5-N6 95°; C5-N6-C7-C8 -169°; N6-C7-C8-O9 160°; C4-C5-O10-C11 177° | 5.1

C#CCC/C(=N/CCC(C)=O)OC:

- 1: C2-C3-C4-C5 -179°; C3-C4-C5-N6 2°; C5-N6-C7-C8 82°; N6-C7-C8-C9 50°; C7-C8-C9-C10 50° | 0.0
- 2: C2-C3-C4-C5 -69°; C3-C4-C5-N6 -12°; C5-N6-C7-C8 -172°; N6-C7-C8-C9 63°; C7-C8-C9-C10 -112° | 1.1
- 3: C2-C3-C4-C5 180°; C3-C4-C5-N6 -1°; C5-N6-C7-C8 -180°; N6-C7-C8-C9 -179°; C7-C8-C9-C10 89° | 5.5
- 4: C2-C3-C4-C5 -180°; C3-C4-C5-N6 -1°; C5-N6-C7-C8 84°; N6-C7-C8-C9 -179°; C7-C8-C9-C10 92° | 5.9
- 5: C2-C3-C4-C5 -177°; C3-C4-C5-N6 -97°; C5-N6-C7-C8 177°; N6-C7-C8-C9 180°; C7-C8-C9-C10 -178° | 7.2